# Calculated enthalpies of isomers (gas phase, 298.15 K)

## C9H10N4 (±0.02 eV)

| isomer | ΔH relative to the lowest isomer listed (eV) |
| --- | --- |
| Cc1nncc2c(NN)cccc12 | 1.584 |
| CN(C)c1nncc2cnccc12 | 1.358 |
| c1ccc(NCn2nccn2)cc1 | 0.999 |
| CC(C)c1nnc2cccnc2n1 | 0.926 |
| c1ccc(CCc2c[nH]nn2)nc1 | 0.924 |
| CN(C)c1ncc2ncccc2n1 | 0.000 |

## C7H13NO5 (±0.02 eV)

| isomer | ΔH relative to the lowest isomer listed (eV) |
| --- | --- |
| CC(C)(C)COC(=O)[C@H](O)[N+](=O)[O-] | 2.443 |
| O=C(O)[C@H]1N[C@@](O)(CCO)CCO1 | 0.000 |

## C5H10BrN (±0.007 eV)

| isomer | ΔH relative to the lowest isomer listed (eV) |
| --- | --- |
| N[C@H]1CCC[C@@H]1Br | 0.018 |
| N[C@H]1CCC[C@H]1Br | 0.000 |